**Vibrations (calculated, gas phase, harmonic)**

CC[C@H](NN)Oc1nnn(CC[Si](C)(C)C)n1, C9H22N6OSi

Harmonic vibrations (cm^-1): 24, 28, 44, 62, 82, 98, 104, 130, 137, 149, 156, 175, 179, 183, 208, 215, 225, 228, 242, 250, 270, 316, 321, 369, 415, 437, 484, 527, 582, 643, 674, 685, 691, 699, 705, 708, 732, 750, 769, 771, 812, 824, 838, 868, 876, 883, 894, 924, 962, 976, 1020, 1032, 1044, 1074, 1111, 1119, 1156, 1186, 1212, 1221, 1237, 1288, 1290, 1294, 1296, 1301, 1326, 1334, 1370, 1373, 1390, 1417, 1418, 1432, 1448, 1457, 1459, 1462, 1463, 1472, 1474, 1480, 1494, 1500, 1507, 1517, 1540, 1585, 1682, 3023, 3024, 3027, 3030, 3040, 3068, 3074, 3078, 3082, 3105, 3106, 3107, 3110, 3110, 3112, 3112, 3125, 3136, 3138, 3466, 3513, 3588
Zero-point energy: 207.3 kcal/mol
Entropy at 298.15 K (vibrations below 60 cm^-1 counted as 60): 622.3 J/(mol K)
Rotational constants (GHz): 0.818, 0.217, 0.197

CC[C@H](Nc1ccsn1)[C@@]12CCN[C@@H]1NCC2, C12H20N4S

Harmonic vibrations (cm^-1): 49, 55, 61, 101, 118, 144, 181, 187, 212, 226, 247, 265, 285, 315, 357, 400, 445, 476, 480, 533, 571, 581, 594, 665, 675, 700, 737, 762, 768, 773, 811, 828, 845, 855, 868, 882, 888, 896, 899, 952, 960, 969, 972, 993, 1023, 1036, 1054, 1070, 1090, 1095, 1120, 1140, 1149, 1177, 1179, 1192, 1230, 1238, 1259, 1265, 1272, 1289, 1300, 1318, 1332, 1350, 1355, 1359, 1379, 1382, 1390, 1398, 1419, 1450, 1467, 1487, 1493, 1501, 1502, 1505, 1506, 1515, 1518, 1540, 1576, 2973, 3016, 3030, 3038, 3041, 3046, 3052, 3059, 3081, 3087, 3101, 3105, 3114, 3119, 3127, 3240, 3259, 3486, 3561, 3566
Zero-point energy: 202.4 kcal/mol
Entropy at 298.15 K (vibrations below 60 cm^-1 counted as 60): 520.6 J/(mol K)
Rotational constants (GHz): 0.685, 0.349, 0.266

CC[C@H](Nc1ncon1)C(N)=O, C6H10N4O2

Harmonic vibrations (cm^-1): 42, 72, 78, 109, 138, 188, 224, 255, 292, 339, 360, 456, 464, 510, 513, 599, 620, 621, 752, 765, 770, 806, 874, 921, 927, 953, 971, 1029, 1069, 1095, 1128, 1159, 1167, 1184, 1276, 1282, 1316, 1322, 1367, 1404, 1419, 1428, 1488, 1503, 1508, 1519, 1596, 1639, 1644, 1768, 3042, 3052, 3069, 3098, 3119, 3132, 3273, 3550, 3617, 3691
Zero-point energy: 110.9 kcal/mol
Entropy at 298.15 K (vibrations below 60 cm^-1 counted as 60): 446.4 J/(mol K)
Rotational constants (GHz): 1.910, 0.554, 0.504

CC[C@H](Nc1nn[nH]n1)c1ccc2cnnnc2c1/C=N/O, C12H13N9O

Harmonic vibrations (cm^-1): 24, 41, 53, 68, 78, 101, 123, 132, 149, 161, 178, 194, 217, 260, 269, 294, 326, 348, 375, 386, 404, 410, 422, 482, 538, 550, 561, 563, 580, 626, 645, 687, 718, 722, 764, 783, 803, 808, 818, 842, 859, 877, 899, 941, 961, 971, 984, 992, 1006, 1023, 1030, 1064, 1089, 1108, 1142, 1165, 1175, 1177, 1187, 1213, 1256, 1266, 1271, 1294, 1298, 1311, 1333, 1347, 1377, 1388, 1395, 1405, 1416, 1425, 1467, 1470, 1500, 1505, 1513, 1515, 1526, 1576, 1608, 1627, 1644, 1670, 3039, 3045, 3076, 3105, 3124, 3130, 3165, 3166, 3190, 3232, 3555, 3668, 3836
Zero-point energy: 167.4 kcal/mol
Entropy at 298.15 K (vibrations below 60 cm^-1 counted as 60): 587.5 J/(mol K)
Rotational constants (GHz): 0.390, 0.209, 0.181